**Isomers, calculated (gas phase, 298.15 K)**

C14H18N4O2 (±0.3 kcal/mol)

isomer	enthalpy above the lowest of these (kcal/mol)
CCO[C@@H]1CN[C@@H]1/N=N/c1ccc(C#N)cc1CCO	0.0
CCO[C@@H]1CN[C@H]1/N=N/c1ccc(C#N)cc1CCO	1.3

C13H16O (±0.2 kcal/mol)

isomer	enthalpy above the lowest of these (kcal/mol)
Cc1ccc(/C=C/OCC2CC2)cc1	0.0
Cc1ccc(/C=C\OCC2CC2)cc1	0.3

C13H18N6 (±0.3 kcal/mol)

isomer	enthalpy above the lowest of these (kcal/mol)
CC(C)(C)n1ncc(/C=N\c2ccccc2NN)n1	3.0
CC(C)(C)n1ncc(/C=N/c2ccccc2NN)n1	0.0

C16H26N2O2S (±0.3 kcal/mol)

isomer	enthalpy above the lowest of these (kcal/mol)
CC[C@@H](N)[C@@H](CCCO/C=N\OC)c1cccc(S)c1C	1.7
CC[C@@H](N)[C@H](CCCO/C=N/OC)c1cccc(S)c1C	0.0
CC[C@@H](N)[C@@H](CCCO/C=N/OC)c1cccc(S)c1C	0.5
CC[C@@H](N)[C@H](CCCO/C=N\OC)c1cccc(S)c1C	2.4

C12H20O (±0.2 kcal/mol)

isomer	enthalpy above the lowest of these (kcal/mol)
C=C[C@@H](CCO)C[C@@H](C=C)C(=C)C	1.7
C=C[C@@H](CCO)C[C@H](C=C)C(=C)C	0.0

C2H3F3N2 (±0.17 kcal/mol)

isomer	enthalpy above the lowest of these (kcal/mol)
N/N=C/C(F)(F)F	0.0
N/N=C\C(F)(F)F	1.1

C8H15NS (±0.2 kcal/mol)

isomer	enthalpy above the lowest of these (kcal/mol)
S[C@@H]1C[C@@H]2CCNC[C@H]2C1	0.7
S[C@@H]1C[C@H]2CCNC[C@H]2C1	0.0
S[C@@H]1C[C@H]2CCNC[C@@H]2C1	0.8
S[C@H]1C[C@H]2CCNC[C@H]2C1	0.4

C9H11BO3 (±0.6 kcal/mol)

isomer	enthalpy above the lowest of these (kcal/mol)
CC(=O)Cc1ccc(B(O)O)cc1	0.2
OB(O)Cc1cccc([C@@H]2CO2)c1	27.9
COc1cccc(/C=C/B(O)O)c1	22.3
CC(=O)Cc1cccc(B(O)O)c1	0.0
OC/C=C/c1cccc(B(O)O)c1	16.8